Calculated proton affinities (gas phase, 298.15 K, machine-learned potential, ±2 kJ/mol):

**CC(=O)OCOC(=O)CN**

| ion formed | atom | proton affinity (kJ/mol) |
| --- | --- | --- |
| CC(=O)OCOC(=O)C[NH3+] | N | 920 |
| CC(=O)OCOC(=[OH+])CN | O | 853 |
| CC(=[OH+])OCOC(=O)CN | O | 852 |

**COc1cccc2ccc(C(N)=O)cc12**

| ion formed | atom | proton affinity (kJ/mol) |
| --- | --- | --- |
| COc1cccc2ccc(C(N)=[OH+])cc12 | O | 917 |
| C[OH+]c1cccc2ccc(C(N)=O)cc12 | O | 791 |

**O=CCOC(=O)Cc1ccccc1**

| ion formed | atom | proton affinity (kJ/mol) |
| --- | --- | --- |
| O=CCOC(=[OH+])Cc1ccccc1 | O | 855 |
| O=CC[OH+]C(=O)Cc1ccccc1 | O | 789 |

**C=CCOCNC(C)=O**

| ion formed | atom | proton affinity (kJ/mol) |
| --- | --- | --- |
| C=CCOCNC(C)=[OH+] | O | 902 |

**COCC(C)C[N+](=O)[O-]**

| ion formed | atom | proton affinity (kJ/mol) |
| --- | --- | --- |
| C[OH+]CC(C)C[N+](=O)[O-] | O | 851 |

**CS(=O)(=O)CC=Cc1cccc(S(C)(=O)=O)c1**

| ion formed | atom | proton affinity (kJ/mol) |
| --- | --- | --- |
| CS(=O)(=O)CC=Cc1cccc(S(C)(=O)=[OH+])c1 | O | 873 |
| CS(=O)(=O)c1cccc(C=CCS(C)(=O)=[OH+])c1 | O | 871 |

**c1cnc2nsnc2c1**

| ion formed | atom | proton affinity (kJ/mol) |
| --- | --- | --- |
| c1c[nH+]c2nsnc2c1 | N | 904 |
| c1cnc2[nH+]snc2c1 | N | 853 |
| c1cnc2ns[nH+]c2c1 | N | 836 |

**C=C(c1ccc(F)cc1)C1CO1**

| ion formed | atom | proton affinity (kJ/mol) |
| --- | --- | --- |
| C=C(c1ccc(F)cc1)C1C[OH+]1 | O | 819 |

**O=C(NC(F)C(F)(F)F)c1ccccc1**

| ion formed | atom | proton affinity (kJ/mol) |
| --- | --- | --- |
| [OH+]=C(NC(F)C(F)(F)F)c1ccccc1 | O | 842 |

**CN(CN)C(=O)CCc1ccccc1**

| ion formed | atom | proton affinity (kJ/mol) |
| --- | --- | --- |
| CN(C[NH3+])C(=O)CCc1ccccc1 | N | 956 |
| CN(CN)C(=[OH+])CCc1ccccc1 | O | 946 |